Bond lengths and angles, calculated (gas phase, atoms numbered as in the SMILES, hydrogens last)

O=C(CC1CCC1)OCCCO

| bond | length (Å) |
| --- | --- |
| O1=C2 | 1.210 |
| C2-C3 | 1.505 |
| C3-C4 | 1.515 |
| C4-C5 | 1.547 |
| C5-C6 | 1.546 |
| C6-C7 | 1.546 |
| C2-O8 | 1.338 |
| O8-C9 | 1.444 |
| C9-C10 | 1.514 |
| C10-C11 | 1.521 |
| C11-O12 | 1.411 |
| C7-C4 | 1.549 |

| angle | value (degrees) |
| --- | --- |
| O1-C2-C3 | 124.5 |
| O1-C2-O8 | 124.2 |
| C3-C2-O8 | 111.4 |
| C2-C3-C4 | 112.4 |
| C3-C4-C5 | 112.9 |
| C3-C4-C7 | 112.4 |
| C5-C4-C7 | 88.3 |
| C4-C5-C6 | 88.9 |
| C5-C6-C7 | 88.4 |
| C6-C7-C4 | 88.9 |
| C2-O8-C9 | 117.1 |
| O8-C9-C10 | 111.2 |
| C9-C10-C11 | 113.9 |
| C10-C11-O12 | 112.6 |

O=C(CC1CCC1)OCc1ccc(F)cc1

| bond | length (Å) |
| --- | --- |
| O1=C2 | 1.205 |
| C2-C3 | 1.501 |
| C3-C4 | 1.523 |
| C4-C5 | 1.543 |
| C5-C6 | 1.545 |
| C6-C7 | 1.545 |
| C2-O8 | 1.350 |
| O8-C9 | 1.443 |
| C9-C10 | 1.500 |
| C10:C11 | 1.393 |
| C11:C12 | 1.391 |
| C12:C13 | 1.382 |
| C13-F14 | 1.343 |
| C13:C15 | 1.384 |
| C15:C16 | 1.389 |
| C7-C4 | 1.546 |
| C16:C10 | 1.395 |

| angle | value (degrees) |
| --- | --- |
| O1-C2-C3 | 125.5 |
| O1-C2-O8 | 123.5 |
| C3-C2-O8 | 110.9 |
| C2-C3-C4 | 108.8 |
| C3-C4-C5 | 119.2 |
| C3-C4-C7 | 118.5 |
| C5-C4-C7 | 88.2 |
| C4-C5-C6 | 88.0 |
| C5-C6-C7 | 88.2 |
| C6-C7-C4 | 87.9 |
| C2-O8-C9 | 115.0 |
| O8-C9-C10 | 110.1 |
| C9-C10-C11 | 121.0 |
| C9-C10-C16 | 119.8 |

O=C(C[C@@H]1CO1)OCBr

| bond | length (Å) |
| --- | --- |
| O1=C2 | 1.198 |
| C2-C3 | 1.504 |
| C3-C4 | 1.498 |
| C4-C5 | 1.460 |
| C5-O6 | 1.431 |
| C2-O7 | 1.362 |
| O7-C8 | 1.400 |
| C8-Br9 | 1.943 |
| O6-C4 | 1.427 |

| angle | value (degrees) |
| --- | --- |
| O1-C2-C3 | 126.0 |
| O1-C2-O7 | 123.5 |
| C3-C2-O7 | 110.5 |
| C2-C3-C4 | 111.5 |
| C3-C4-C5 | 120.5 |
| C3-C4-O6 | 115.1 |
| C5-C4-O6 | 59.4 |
| C4-C5-O6 | 59.2 |
| C5-O6-C4 | 61.4 |
| C2-O7-C8 | 115.3 |
| O7-C8-Br9 | 111.2 |